Computed electron affinities of radicals (isolated molecules, 298.15 K, from a machine-learned potential, ±1.6 kJ/mol)

{"radical": "FC([S])Cl", "anion": "FC([S-])Cl", "electron_affinity_kj_per_mol": 297.7}
{"radical": "N#C[C](F)Cl", "anion": "N#C[C-](F)Cl", "electron_affinity_kj_per_mol": 207.5}